**Bonds broken and formed, computed (gas phase, 298.15 K, bond dissociation enthalpies in kcal/mol, machine-learned potential, ±0.6 kcal/mol)**

FC(F)(F)c1cnc(C(F)(F)F)nc1 + hydrogen, [H][H] -> fluoroform, FC(F)F + FC(F)(F)c1cncnc1; broken C-C in FC(F)(F)c1cnc(C(F)(F)F)nc1 102.7, H-H in hydrogen, [H][H] 104.1; formed C-H in fluoroform, FC(F)F 106.6, C-H in FC(F)(F)c1cncnc1 109.6; ΔH 206.8 - 216.2 = -9.4 kcal/mol

CSCCC(C)F + hydrogen chloride, Cl -> chloromethane, CCl + CSCCCF; broken C-C in CSCCC(C)F 92.9, Cl-H in hydrogen chloride, Cl 103.0; formed C-Cl in chloromethane, CCl 83.6, C-H in CSCCCF 100.0; ΔH 195.9 - 183.6 = 12.3 kcal/mol

C=CC(O)C=C + chloromethane, CCl -> C=CC(O)C=CC + hydrogen chloride, Cl; broken C-H in C=CC(O)C=C 111.5, C-Cl in chloromethane, CCl 83.6; formed C-C in C=CC(O)C=CC 101.9, H-Cl in hydrogen chloride, Cl 103.0; ΔH 195.1 - 204.9 = -9.8 kcal/mol

FC(F)(F)CNc1cccc(-c2ccccc2)c1 + methane, C -> CCC(F)(F)F + Nc1cccc(-c2ccccc2)c1; broken C-N in FC(F)(F)CNc1cccc(-c2ccccc2)c1 74.1, C-H in methane, C 104.7; formed C-C in CCC(F)(F)F 93.9, N-H in Nc1cccc(-c2ccccc2)c1 91.1; ΔH 178.8 - 185.0 = -6.2 kcal/mol

CC(=O)Nc1ccnc(C=O)n1 + hydrogen sulfide, S -> CC(=O)NS + O=Cc1ncccn1; broken N-C in CC(=O)Nc1ccnc(C=O)n1 112.8, S-H in hydrogen sulfide, S 90.9; formed N-S in CC(=O)NS 72.6, C-H in O=Cc1ncccn1 106.9; ΔH 203.7 - 179.5 = 24.2 kcal/mol